Calculated conformers of N#CC/C=C\C=C\c1ccc(F)cc1 (isolated molecules, atoms numbered as in the SMILES, hydrogens last, from a machine-learned potential, ±0.1 kcal/mol):

conformer	shape	ΔE (kcal/mol)
1	C2-C3-C4-C5 124°; C4-C5-C6-C7 179°; C6-C7-C8-C9 -6°	0.00
2	C2-C3-C4-C5 -98°; C4-C5-C6-C7 41°; C6-C7-C8-C9 -169°	1.79
3	C2-C3-C4-C5 -142°; C4-C5-C6-C7 -40°; C6-C7-C8-C9 165°	2.65